Conformers of ClC[C@@H]1C[C@@H]1/C=C\c1ccco1 (calculated, isolated molecules, atoms numbered as in the SMILES, hydrogens last, ±0.4 kJ/mol)

conformer: shape, ΔE (kJ/mol)
1: Cl1-C2-C3-C4 154°; C4-C5-C6-C7 -179°; C6-C7-C8-C9 21°, 0.00
2: Cl1-C2-C3-C4 -86°; C4-C5-C6-C7 -162°; C6-C7-C8-C9 8°, 0.79
3: Cl1-C2-C3-C4 154°; C4-C5-C6-C7 -164°; C6-C7-C8-C9 173°, 1.87
4: Cl1-C2-C3-C4 153°; C4-C5-C6-C7 63°; C6-C7-C8-C9 13°, 1.89
5: Cl1-C2-C3-C4 153°; C4-C5-C6-C7 74°; C6-C7-C8-C9 -174°, 4.20